**Computed conformers (gas phase, atoms numbered as in the SMILES, hydrogens last, ±0.4 kJ/mol)**

CC(=O)[C@@]1(C)CCC[C@H](C(F)(F)F)CC[C@@H]1N[Si](C)(C)C:

| conformer | shape | ΔE (kJ/mol) |
| --- | --- | --- |
| 1 | C1-C2-C4-C5 -20°; C8-C9-C10-F11 -64°; C15-C16-N17-Si18 113°; C16-N17-Si18-C19 -15° | 0.00 |
| 2 | C1-C2-C4-C5 0°; C8-C9-C10-F11 57°; C15-C16-N17-Si18 93°; C16-N17-Si18-C19 42° | 2.83 |
| 3 | C1-C2-C4-C5 -177°; C8-C9-C10-F11 57°; C15-C16-N17-Si18 79°; C16-N17-Si18-C19 -72° | 4.86 |
| 4 | C1-C2-C4-C5 177°; C8-C9-C10-F11 61°; C15-C16-N17-Si18 76°; C16-N17-Si18-C19 160° | 12.32 |
| 5 | C1-C2-C4-C5 -35°; C8-C9-C10-F11 61°; C15-C16-N17-Si18 63°; C16-N17-Si18-C19 -77° | 14.20 |

CC(=O)[C@@]1(C)CCC[C@H](C(F)(F)F)CC[C@H]1N[Si](C)(C)C:

| conformer | shape | ΔE (kJ/mol) |
| --- | --- | --- |
| 1 | C1-C2-C4-C5 -29°; C8-C9-C10-F11 177°; C15-C16-N17-Si18 -94°; C16-N17-Si18-C19 -63°; hydrogen bond N17-H···O3 2.30 Å | 0.00 |
| 2 | C1-C2-C4-C5 -46°; C8-C9-C10-F11 -70°; C15-C16-N17-Si18 -93°; C16-N17-Si18-C19 55°; hydrogen bond N17-H···O3 2.29 Å | 6.90 |
| 3 | C1-C2-C4-C5 53°; C8-C9-C10-F11 -65°; C15-C16-N17-Si18 -66°; C16-N17-Si18-C19 -162° | 15.15 |
| 4 | C1-C2-C4-C5 16°; C8-C9-C10-F11 178°; C15-C16-N17-Si18 -67°; C16-N17-Si18-C19 -43° | 20.74 |

CC(=O)[C@@]1(C)CCC[C@@H](CCO)CO1:

| conformer | shape | ΔE (kJ/mol) |
| --- | --- | --- |
| 1 | C1-C2-C4-C5 86°; C8-C9-C10-C11 -55°; C9-C10-C11-O12 -54°; C10-C11-O12-H32 -64° | 0.00 |
| 2 | C1-C2-C4-C5 88°; C8-C9-C10-C11 53°; C9-C10-C11-O12 60°; C10-C11-O12-H32 178° | 1.13 |
| 3 | C1-C2-C4-C5 86°; C8-C9-C10-C11 -168°; C9-C10-C11-O12 -77°; C10-C11-O12-H32 -176° | 2.07 |
| 4 | C1-C2-C4-C5 85°; C8-C9-C10-C11 -60°; C9-C10-C11-O12 -172°; C10-C11-O12-H32 -66° | 2.27 |
| 5 | C1-C2-C4-C5 86°; C8-C9-C10-C11 -60°; C9-C10-C11-O12 79°; C10-C11-O12-H32 176° | 4.99 |

CC(=O)[C@@]1(C)CCC[C@H](CCO)CO1:

| conformer | shape | ΔE (kJ/mol) |
| --- | --- | --- |
| 1 | C1-C2-C4-C5 108°; C8-C9-C10-C11 57°; C9-C10-C11-O12 57°; C10-C11-O12-H32 179° | 0.00 |
| 2 | C1-C2-C4-C5 108°; C8-C9-C10-C11 57°; C9-C10-C11-O12 55°; C10-C11-O12-H32 64° | 0.97 |
| 3 | C1-C2-C4-C5 105°; C8-C9-C10-C11 60°; C9-C10-C11-O12 178°; C10-C11-O12-H32 -60° | 2.62 |
| 4 | C1-C2-C4-C5 103°; C8-C9-C10-C11 160°; C9-C10-C11-O12 -62°; C10-C11-O12-H32 -63° | 2.75 |
| 5 | C1-C2-C4-C5 102°; C8-C9-C10-C11 59°; C9-C10-C11-O12 172°; C10-C11-O12-H32 64° | 3.35 |

CC(=O)[C@]1(C)CCC[C@@H](NO[C@@H](C)c2ccccc2)CCC1:

| conformer | shape | ΔE (kJ/mol) |
| --- | --- | --- |
| 1 | C1-C2-C4-C5 36°; C8-C9-N10-O11 -55°; C9-N10-O11-C12 -142°; N10-O11-C12-C13 172°; O11-C12-C14-C15 -46° | 0.00 |
| 2 | C1-C2-C4-C5 72°; C8-C9-N10-O11 -55°; C9-N10-O11-C12 -154°; N10-O11-C12-C13 171°; O11-C12-C14-C15 140° | 1.22 |
| 3 | C1-C2-C4-C5 -37°; C8-C9-N10-O11 -178°; C9-N10-O11-C12 115°; N10-O11-C12-C13 71°; O11-C12-C14-C15 -44° | 4.82 |
| 4 | C1-C2-C4-C5 42°; C8-C9-N10-O11 -67°; C9-N10-O11-C12 -75°; N10-O11-C12-C13 177°; O11-C12-C14-C15 138° | 7.82 |
| 5 | C1-C2-C4-C5 -166°; C8-C9-N10-O11 -173°; C9-N10-O11-C12 117°; N10-O11-C12-C13 73°; O11-C12-C14-C15 -41° | 11.32 |

CC(=O)[C@]1(C)CCC[C@H](NO[C@@H](C)c2ccccc2)CCC1:

| conformer | shape | ΔE (kJ/mol) |
| --- | --- | --- |
| 1 | C1-C2-C4-C5 -40°; C8-C9-N10-O11 58°; C9-N10-O11-C12 113°; N10-O11-C12-C13 171°; O11-C12-C14-C15 -67° | 0.00 |
| 2 | C1-C2-C4-C5 68°; C8-C9-N10-O11 68°; C9-N10-O11-C12 -128°; N10-O11-C12-C13 178°; O11-C12-C14-C15 117° | 9.25 |
| 3 | C1-C2-C4-C5 -58°; C8-C9-N10-O11 -61°; C9-N10-O11-C12 -145°; N10-O11-C12-C13 171°; O11-C12-C14-C15 140° | 14.16 |
| 4 | C1-C2-C4-C5 72°; C8-C9-N10-O11 175°; C9-N10-O11-C12 -125°; N10-O11-C12-C13 66°; O11-C12-C14-C15 138° | 14.74 |
| 5 | C1-C2-C4-C5 56°; C8-C9-N10-O11 -179°; C9-N10-O11-C12 -145°; N10-O11-C12-C13 172°; O11-C12-C14-C15 -45° | 15.54 |